Calculated geometry (gas phase, Å, at the energy minimum)

15
C6H7BrO
H 1.8067 1.0653 -0.1771
C 0.0139 -0.0094 -0.4306
H -0.3620 1.2874 1.9733
C 0.7634 1.1477 0.1227
O -1.3463 0.0469 -0.3362
C -0.8145 -1.9013 -1.2865
C -1.8288 -1.1116 -0.8633
C 0.3913 -1.1812 -1.0013
H -0.9092 -2.8698 -1.7431
H -2.8975 -1.2161 -0.8668
H 1.1022 0.2884 2.0851
H 0.3730 2.0805 -0.2849
C 0.6634 1.1745 1.6384
Br 1.6416 2.6894 2.3668
H 1.4028 -1.4909 -1.1965
SMILES: BrCCc1ccco1